# Calculated enthalpies of homolysis (gas phase, 298.15 K, some bonds left out, machine-learned potential, ±0.02 eV)

## C=CN=CC=CCN

bond,radicals formed,enthalpy of homolysis (eV)
C-N,[CH2]C=CC=NC=C + [NH2] (amino radical),2.812
C-H,C=CN=CC=C[CH]N + [H] (hydrogen atom),3.123
C-N,[CH]=C (vinyl radical) + [N]=CC=CCN,3.992
C-H,C=[C]N=CC=CCN + [H] (hydrogen atom),4.100
C-C,[CH]=CC=NC=C + [CH2]N,4.124
C-H,C=CN=[C]C=CCN + [H] (hydrogen atom),4.295
N-H,C=CN=CC=CC[NH] + [H] (hydrogen atom),4.365
C-H,C=CN=C[C]=CCN + [H] (hydrogen atom),4.401
C-C,[CH]=NC=C + [CH]=CCN,4.658
C-H,C=CN=CC=[C]CN + [H] (hydrogen atom),4.713
C-H,[CH]=CN=CC=CCN + [H] (hydrogen atom),4.937

## CC(=O)N(C)CS(C)=O

bond,radicals formed,enthalpy of homolysis (eV)
C-S,[CH2]N(C)C(C)=O + C[S]=O,2.052
C-S,CC(=O)N(C)C[S]=O + [CH3] (methyl radical),2.456
C-C,[CH3] (methyl radical) + CN([C]=O)CS(C)=O,3.810
C-N,C[C]=O (acetyl radical) + C[N]CS(C)=O,3.907
C-N,C[N]C(C)=O + [CH2]S(C)=O,3.948
C-H,[CH2]N(CS(C)=O)C(C)=O + [H] (hydrogen atom),4.113
C-H,CC(=O)N(C)[CH]S(C)=O + [H] (hydrogen atom),4.157
C-H,[CH2]C(=O)N(C)CS(C)=O + [H] (hydrogen atom),4.279
C-H,[CH2]S(=O)CN(C)C(C)=O + [H] (hydrogen atom),4.397

## COc1nccc(F)n1

bond,radicals formed,enthalpy of homolysis (eV)
C-O,[CH3] (methyl radical) + [O]c1nccc(F)n1,3.519
C-H,[CH2]Oc1nccc(F)n1 + [H] (hydrogen atom),4.306
C-H,COc1n[c]cc(F)n1 + [H] (hydrogen atom),4.689
C-O,C[O] (methoxy radical) + Fc1ccn[c]n1,4.717
C-H,COc1nc[c]c(F)n1 + [H] (hydrogen atom),5.109
C-F,COc1n[c]ccn1 + [F] (fluorine atom),5.478

## N#CC(N)(CO)c1ccc(Cl)cc1

bond,radicals formed,enthalpy of homolysis (eV)
C-C,N#C[C](N)c1ccc(Cl)cc1 + [CH2]O,2.816
C-N,N#C[C](CO)c1ccc(Cl)cc1 + [NH2] (amino radical),3.133
C-C,N#C[C](N)CO + Clc1cc[c]cc1,3.802
C-H,N#CC(N)([CH]O)c1ccc(Cl)cc1 + [H] (hydrogen atom),4.187
C-Cl,N#CC(N)(CO)c1cc[c]cc1 + [Cl] (chlorine atom),4.205
C-O,[CH2]C(N)(C#N)c1ccc(Cl)cc1 + [OH] (hydroxyl radical),4.245
C-C,[C]#N + N[C](CO)c1ccc(Cl)cc1,4.404
N-H,N#CC([NH])(CO)c1ccc(Cl)cc1 + [H] (hydrogen atom),4.521
O-H,N#CC(N)(C[O])c1ccc(Cl)cc1 + [H] (hydrogen atom),4.646
C-H,N#CC(N)(CO)c1[c]cc(Cl)cc1 + [H] (hydrogen atom),4.918
C-H,N#CC(N)(CO)c1c[c]c(Cl)cc1 + [H] (hydrogen atom),4.978